## Geometry and vibrations (calculated, gas phase, Å, at the energy minimum)

### C[C@@H]1CCC[C@@H]2[C@H](F)C[C@@H](N)C[C@]2(S(N)(=O)=O)CC1, C13H25FN2O2S

44
C[C@@H]1CCC[C@@H]2[C@H](F)C[C@@H](N)C[C@]2(S(N)(=O)=O)CC1
C 2.884 1.268 2.867
C 1.999 0.971 1.660
C 2.561 1.648 0.400
C 2.516 0.823 -0.883
C 1.149 0.474 -1.469
C 0.348 -0.597 -0.694
C -0.178 -1.648 -1.679
F 0.897 -2.105 -2.451
C -1.234 -1.109 -2.618
C -2.446 -0.574 -1.865
N -3.266 -1.676 -1.335
C -2.018 0.373 -0.747
C -0.814 -0.005 0.149
S -1.318 -1.113 1.508
N -1.592 -2.569 0.823
O -0.205 -1.339 2.383
O -2.520 -0.541 2.044
C -0.471 1.330 0.876
C 0.577 1.422 1.984
H 3.898 0.899 2.710
H 2.487 0.801 3.768
H 2.942 2.345 3.041
H 1.997 -0.111 1.516
H 2.054 2.607 0.242
H 3.609 1.897 0.579
H 3.063 -0.110 -0.720
H 3.069 1.369 -1.652
H 0.560 1.383 -1.611
H 1.334 0.082 -2.468
H 1.029 -1.120 -0.020
H -0.543 -2.514 -1.140
H -1.532 -1.893 -3.317
H -0.802 -0.300 -3.208
H -3.032 0.027 -2.569
H -3.565 -2.272 -2.097
H -4.108 -1.294 -0.919
H -1.731 1.310 -1.231
H -2.868 0.608 -0.105
H -2.419 -2.568 0.226
H -1.552 -3.287 1.533
H -1.414 1.697 1.287
H -0.202 2.027 0.083
H 0.233 0.899 2.872
H 0.626 2.485 2.247

Vibrational wavenumbers, cm⁻¹: 44, 69, 89, 120, 129, 158, 188, 211, 216, 234, 239, 255, 271, 282, 295, 302, 311, 322, 343, 358, 376, 382, 398, 427, 429, 470, 475, 488, 519, 540, 550, 587, 613, 639, 713, 738, 765, 811, 825, 836, 850, 883, 892, 908, 921, 939, 960, 963, 985, 993, 1024, 1034, 1048, 1060, 1069, 1085, 1104, 1112, 1132, 1144, 1152, 1162, 1169, 1183, 1187, 1201, 1208, 1235, 1267, 1277, 1294, 1301, 1323, 1335, 1340, 1352, 1355, 1363, 1368, 1380, 1391, 1396, 1404, 1407, 1409, 1411, 1414, 1419, 1429, 1443, 1468, 1480, 1489, 1491, 1497, 1498, 1505, 1508, 1517, 1570, 1652, 2991, 3004, 3005, 3016, 3022, 3038, 3041, 3046, 3051, 3054, 3055, 3064, 3075, 3089, 3089, 3094, 3097, 3099, 3110, 3121, 3169, 3373, 3482, 3566, 3604
Zero-point energy: 244.1 kcal/mol
Entropy at 298.15 K (vibrations below 60 cm^-1 counted as 60): 560.7 J/(mol K)
Rotational constants (GHz): 0.486, 0.327, 0.246

### CS[C@@H](C=O)Cc1ccco1, C8H10O2S

21
CS[C@@H](C=O)Cc1ccco1
C 1.546 -1.923 0.497
S 1.369 -1.061 -1.075
C -0.442 -0.908 -1.163
C -0.933 -2.314 -1.387
O -1.479 -2.975 -0.536
C -1.091 -0.234 0.039
C -0.521 1.105 0.320
C 0.046 1.667 1.416
C 0.416 3.001 1.042
C 0.046 3.141 -0.251
O -0.530 1.996 -0.711
H 0.905 -2.801 0.540
H 2.585 -2.237 0.552
H 1.332 -1.259 1.331
H -0.599 -0.323 -2.071
H -0.696 -2.737 -2.377
H -2.164 -0.161 -0.155
H -0.980 -0.862 0.921
H 0.182 1.191 2.372
H 0.892 3.747 1.653
H 0.116 3.948 -0.957

Vibrational wavenumbers, cm⁻¹: 40, 60, 86, 87, 119, 187, 212, 215, 268, 330, 361, 438, 609, 622, 635, 673, 738, 745, 790, 815, 876, 897, 901, 944, 959, 970, 986, 1022, 1034, 1093, 1121, 1173, 1185, 1232, 1249, 1279, 1314, 1360, 1377, 1409, 1423, 1473, 1480, 1498, 1554, 1651, 1760, 2961, 3043, 3046, 3075, 3122, 3137, 3148, 3255, 3267, 3293
Zero-point energy: 103.8 kcal/mol
Entropy at 298.15 K (vibrations below 60 cm^-1 counted as 60): 446.0 J/(mol K)
Rotational constants (GHz): 1.792, 0.610, 0.560

### O=S(=O)(c1ccc2c(c1)NCSC2)[C@@H]1CCN[C@@H]2CCCC[C@@H]12, C17H24N2O2S2

47
O=S(=O)(c1ccc2c(c1)NCSC2)[C@@H]1CCN[C@@H]2CCCC[C@@H]12
O -1.390 1.670 -2.315
S -1.022 1.968 -0.959
O -1.331 3.252 -0.393
C -1.744 0.733 0.071
C -2.104 -0.496 -0.475
C -2.616 -1.459 0.379
C -2.774 -1.230 1.748
C -2.404 0.018 2.278
C -1.892 0.997 1.421
N -2.524 0.336 3.632
C -3.068 -0.621 4.560
S -4.446 -1.595 3.895
C -3.404 -2.300 2.597
C 0.750 1.731 -0.767
C 1.456 2.792 -1.626
C 1.649 2.297 -3.052
N 2.395 1.031 -3.112
C 2.535 0.314 -1.850
C 3.007 -1.104 -2.148
C 3.136 -1.945 -0.885
C 1.815 -1.964 -0.125
C 1.350 -0.546 0.178
C 1.206 0.294 -1.093
H -2.002 -0.669 -1.536
H -2.929 -2.414 -0.023
H -1.616 1.969 1.811
H -2.839 1.280 3.782
H -2.295 -1.329 4.859
H -3.418 -0.099 5.446
H -4.036 -2.936 1.980
H -2.653 -2.935 3.071
H 0.917 1.949 0.290
H 2.425 2.999 -1.169
H 0.891 3.724 -1.613
H 0.672 2.162 -3.513
H 2.180 3.052 -3.632
H 3.312 1.184 -3.505
H 3.276 0.784 -1.181
H 2.283 -1.556 -2.830
H 3.959 -1.058 -2.682
H 3.914 -1.526 -0.241
H 3.448 -2.959 -1.140
H 1.055 -2.469 -0.729
H 1.914 -2.531 0.802
H 0.407 -0.563 0.725
H 2.085 -0.058 0.829
H 0.473 -0.172 -1.762

Vibrational wavenumbers, cm⁻¹: 21, 31, 37, 48, 76, 95, 126, 140, 160, 175, 207, 218, 248, 254, 270, 281, 306, 320, 333, 351, 373, 396, 418, 425, 441, 450, 456, 464, 484, 520, 524, 544, 575, 613, 626, 649, 698, 722, 738, 742, 753, 763, 787, 796, 828, 860, 866, 870, 878, 898, 908, 911, 924, 936, 974, 986, 999, 1017, 1031, 1065, 1071, 1085, 1103, 1113, 1121, 1133, 1148, 1151, 1171, 1175, 1178, 1182, 1210, 1215, 1225, 1248, 1250, 1268, 1268, 1272, 1275, 1294, 1313, 1318, 1333, 1334, 1342, 1352, 1360, 1369, 1370, 1376, 1382, 1389, 1397, 1405, 1422, 1423, 1463, 1482, 1484, 1490, 1493, 1495, 1499, 1506, 1512, 1527, 1532, 1619, 1649, 2902, 3005, 3018, 3022, 3026, 3028, 3039, 3044, 3049, 3056, 3057, 3071, 3075, 3082, 3089, 3096, 3106, 3116, 3141, 3174, 3184, 3217, 3550, 3603
Zero-point energy: 250.4 kcal/mol
Entropy at 298.15 K (vibrations below 60 cm^-1 counted as 60): 615.6 J/(mol K)
Rotational constants (GHz): 0.422, 0.134, 0.114